Proton affinities, calculated (gas phase, 298.15 K, ±0.019 eV)

N#CC1=CC1C1CC1

| ion formed | atom | proton affinity (eV) |
| --- | --- | --- |
| [NH+]#CC1=CC1C1CC1 | N | 8.286 |

N#CC1=CC1[SiH3]

| ion formed | atom | proton affinity (eV) |
| --- | --- | --- |
| [NH+]#CC1=CC1[SiH3] | N | 8.201 |